Electron affinities of radicals (calculated, isolated molecules, 298.15 K, machine-learned potential, ±0.5 kcal/mol)

radical	anion	electron affinity (kcal/mol)
[CH2]C(=O)NCC1CC1	[CH2-]C(=O)NCC1CC1	34.9
CC(=O)[N]CC1CC1	CC(=O)[N-]CC1CC1	62.1
[CH2]C(=O)NCF	[CH2-]C(=O)NCF	43.4
CC(=O)[N]CF	CC(=O)[N-]CF	69.8
[CH2]C(=O)NCN(C)C	[CH2-]C(=O)NCN(C)C	37.5
CC(=O)[N]CN(C)C	CC(=O)[N-]CN(C)C	62.8
[CH2]C(=O)NCNC(=O)CBr	[CH2-]C(=O)NCNC(=O)CBr	46.7
CC(=O)[N]CNC(=O)CBr	CC(=O)[N-]CNC(=O)CBr	76.0
CC(=O)NC[N]C(=O)CBr	CC(=O)NC[N-]C(=O)CBr	81.9
CC(=O)NCNC(=O)[CH]Br	CC(=O)NCNC(=O)[CH-]Br	50.5
[CH2]C(=O)NCNC(=O)CC#N	[CH2-]C(=O)NCNC(=O)CC#N	50.7
CC(=O)[N]CNC(=O)CC#N	CC(=O)[N-]CNC(=O)CC#N	79.9
CC(=O)NC[N]C(=O)CC#N	CC(=O)NC[N-]C(=O)CC#N	88.0
CC(=O)NCNC(=O)[CH]C#N	CC(=O)NCNC(=O)[CH-]C#N	68.2
[CH2]C(=O)NCNC(=O)CC(F)(F)F	[CH2-]C(=O)NCNC(=O)CC(F)(F)F	49.0
CC(=O)NC[N]C(=O)CC(F)(F)F	CC(=O)NC[N-]C(=O)CC(F)(F)F	83.7
CC(=O)NCNC(=O)[CH]C(F)(F)F	CC(=O)NCNC(=O)[CH-]C(F)(F)F	65.2
[CH2]C(=O)NCNC(=O)CCc1ccccc1	[CH2-]C(=O)NCNC(=O)CCc1ccccc1	43.7
CC(=O)[N]CNC(=O)CCc1ccccc1	CC(=O)[N-]CNC(=O)CCc1ccccc1	73.8
CC(=O)NC[N]C(=O)CCc1ccccc1	CC(=O)NC[N-]C(=O)CCc1ccccc1	74.6
CC(=O)NCNC(=O)[CH]Cc1ccccc1	CC(=O)NCNC(=O)[CH-]Cc1ccccc1	46.3
[CH2]C(=O)NCNC(=O)CN	[CH2-]C(=O)NCNC(=O)CN	45.5
CC(=O)[N]CNC(=O)CN	CC(=O)[N-]CNC(=O)CN	74.1
CC(=O)NC[N]C(=O)CN	CC(=O)NC[N-]C(=O)CN	77.2
CC(=O)NCNC(=O)[CH]N	CC(=O)NCNC(=O)[CH-]N	32.6